Computed positions (Å), relaxed molecules. Atoms in the order of the SMILES, hydrogens last

17
C4H7FN2O3
C -1.08 -0.12 -1.63
N -0.01 -0.14 -0.65
C 0.42 1.11 -0.15
N -0.58 1.72 0.83
O -1.31 0.96 1.44
O -0.54 2.93 0.95
C 0.14 -1.31 0.06
O -0.52 -2.29 -0.17
C 1.16 -1.37 1.19
F 2.36 -0.73 0.87
H -2.05 0.05 -1.15
H -1.11 -1.07 -2.15
H -0.88 0.68 -2.34
H 1.35 1.04 0.40
H 0.51 1.84 -0.94
H 0.75 -0.90 2.08
H 1.37 -2.41 1.37

SMILES: CN(C[N+](=O)[O-])C(=O)CF


18
C6H10FN
N -1.75 -0.75 -1.96
C -0.42 -0.44 -2.46
C 0.69 -0.35 -1.40
C 0.44 0.79 -0.45
C 0.08 0.64 0.80
C -0.24 0.48 2.06
C 0.79 0.43 3.15
F 0.72 -0.80 3.79
H -1.75 -1.66 -1.51
H -2.01 -0.08 -1.24
H -0.14 -1.20 -3.19
H -0.47 0.51 -3.01
H 1.65 -0.20 -1.89
H 0.74 -1.28 -0.85
H 0.53 1.80 -0.84
H -1.28 0.39 2.35
H 1.79 0.54 2.74
H 0.61 1.19 3.90

SMILES: NCCC=C=CCF